Conformers, computed (isolated molecules, atoms numbered as in the SMILES, hydrogens last, ±0.4 kJ/mol)

CS(=O)(=O)[C@H](c1nnns1)[C@H](n1ncnc1/C(F)=N/O)[N+](=O)[O-]:

| conformer | shape | energy above the lowest (kJ/mol) |
| --- | --- | --- |
| 1 | C1-S2-C5-C6 59°; S2-C5-C6-N7 -93°; S2-C5-C11-N12 -59°; C5-C11-N12-N13 -54°; N15-C16-C17-F18 -8° | 0.00 |
| 2 | C1-S2-C5-C6 -160°; S2-C5-C6-N7 -94°; S2-C5-C11-N12 -60°; C5-C11-N12-N13 -56°; N15-C16-C17-F18 10° | 2.47 |
| 3 | C1-S2-C5-C6 -107°; S2-C5-C6-N7 135°; S2-C5-C11-N12 -72°; C5-C11-N12-N13 -20°; N15-C16-C17-F18 14° | 11.00 |
| 4 | C1-S2-C5-C6 -99°; S2-C5-C6-N7 117°; S2-C5-C11-N12 69°; C5-C11-N12-N13 -25°; N15-C16-C17-F18 2° | 11.46 |
| 5 | C1-S2-C5-C6 55°; S2-C5-C6-N7 -95°; S2-C5-C11-N12 -62°; C5-C11-N12-N13 -53°; N15-C16-C17-F18 157° | 14.27 |

CS(=O)(=O)[C@H](c1nnns1)[C@H](n1ncnc1/C(F)=N\O)[N+](=O)[O-]:

| conformer | shape | energy above the lowest (kJ/mol) |
| --- | --- | --- |
| 1 | C1-S2-C5-C6 56°; S2-C5-C6-N7 -95°; S2-C5-C11-N12 -60°; C5-C11-N12-N13 -57°; N15-C16-C17-F18 177°; hydrogen bond O20-H···N15 1.81 Å | 0.00 |
| 2 | C1-S2-C5-C6 -180°; S2-C5-C6-N7 -105°; S2-C5-C11-N12 -67°; C5-C11-N12-N13 -45°; N15-C16-C17-F18 -48° | 3.00 |
| 3 | C1-S2-C5-C6 50°; S2-C5-C6-N7 -127°; S2-C5-C11-N12 -146°; C5-C11-N12-N13 -24°; N15-C16-C17-F18 178°; hydrogen bond O20-H···N15 1.82 Å | 7.22 |
| 4 | C1-S2-C5-C6 -153°; S2-C5-C6-N7 -93°; S2-C5-C11-N12 -61°; C5-C11-N12-N13 -56°; N15-C16-C17-F18 -175°; hydrogen bond O20-H···N15 1.81 Å | 8.73 |

CS(=O)(=O)[C@H](c1nnns1)[C@@H](n1ncnc1/C(F)=N/O)[N+](=O)[O-]:

| conformer | shape | energy above the lowest (kJ/mol) |
| --- | --- | --- |
| 1 | C1-S2-C5-C6 -80°; S2-C5-C6-N7 89°; S2-C5-C11-N12 156°; C5-C11-N12-N13 54°; N15-C16-C17-F18 21° | 0.00 |
| 2 | C1-S2-C5-C6 48°; S2-C5-C6-N7 -88°; S2-C5-C11-N12 161°; C5-C11-N12-N13 47°; N15-C16-C17-F18 5° | 2.28 |
| 3 | C1-S2-C5-C6 -116°; S2-C5-C6-N7 108°; S2-C5-C11-N12 146°; C5-C11-N12-N13 -117°; N15-C16-C17-F18 11° | 7.06 |
| 4 | C1-S2-C5-C6 -126°; S2-C5-C6-N7 -89°; S2-C5-C11-N12 169°; C5-C11-N12-N13 47°; N15-C16-C17-F18 -3° | 9.47 |
| 5 | C1-S2-C5-C6 48°; S2-C5-C6-N7 -89°; S2-C5-C11-N12 165°; C5-C11-N12-N13 43°; N15-C16-C17-F18 -158° | 13.61 |

NCc1ccc(C=O)c2cccnc12:

| conformer | shape | energy above the lowest (kJ/mol) |
| --- | --- | --- |
| 1 | H15-N1-C2-C3 55°; N1-C2-C3-C4 -111°; C5-C6-C7-O8 180° | 0.00 |
| 2 | H15-N1-C2-C3 -77°; N1-C2-C3-C4 -6°; C5-C6-C7-O8 180° | 3.29 |
| 3 | H15-N1-C2-C3 59°; N1-C2-C3-C4 1°; C5-C6-C7-O8 180° | 5.71 |
| 4 | H15-N1-C2-C3 -62°; N1-C2-C3-C4 -111°; C5-C6-C7-O8 1° | 10.61 |

C#Cc1ccc(B(OCc2ccncc2)OC(=O)O)c(C)n1:

| conformer | shape | energy above the lowest (kJ/mol) |
| --- | --- | --- |
| 1 | C5-C6-B7-O8 -13°; C6-B7-O8-C9 174°; B7-O8-C9-C10 -53°; O8-C9-C10-C11 143°; C6-B7-O16-C17 144° | 0.00 |
| 2 | C5-C6-B7-O8 145°; C6-B7-O8-C9 -177°; B7-O8-C9-C10 83°; O8-C9-C10-C11 -128°; C6-B7-O16-C17 -38° | 1.02 |
| 3 | C5-C6-B7-O8 -19°; C6-B7-O8-C9 174°; B7-O8-C9-C10 -87°; O8-C9-C10-C11 97°; C6-B7-O16-C17 113° | 3.77 |
| 4 | C5-C6-B7-O8 -46°; C6-B7-O8-C9 -10°; B7-O8-C9-C10 104°; O8-C9-C10-C11 10°; C6-B7-O16-C17 154° | 3.82 |
| 5 | C5-C6-B7-O8 175°; C6-B7-O8-C9 178°; B7-O8-C9-C10 -130°; O8-C9-C10-C11 61°; C6-B7-O16-C17 -102° | 8.95 |

O=C(c1ccc(F)[nH]1)[C@H]1CC[C@H](OC(F)(F)F)C1:

| conformer | shape | energy above the lowest (kJ/mol) |
| --- | --- | --- |
| 1 | O1-C2-C3-C4 -180°; O1-C2-C9-C10 -86°; C11-C12-O13-C14 149°; C12-O13-C14-F15 176° | 0.00 |
| 2 | O1-C2-C3-C4 -179°; O1-C2-C9-C10 -88°; C11-C12-O13-C14 101°; C12-O13-C14-F15 -56° | 0.03 |
| 3 | O1-C2-C3-C4 -180°; O1-C2-C9-C10 -90°; C11-C12-O13-C14 98°; C12-O13-C14-F15 -177° | 0.21 |
| 4 | O1-C2-C3-C4 180°; O1-C2-C9-C10 -23°; C11-C12-O13-C14 149°; C12-O13-C14-F15 177° | 1.89 |
| 5 | O1-C2-C3-C4 -179°; O1-C2-C9-C10 -92°; C11-C12-O13-C14 156°; C12-O13-C14-F15 56° | 2.36 |